## Conformers, computed (gas phase, atoms numbered as in the SMILES, hydrogens last, machine-learned potential, ±0.004 eV)

### N#CCNC(=O)c1cccc(C2CC2)c1

conformer,shape,energy above the lowest (eV)
1,C2-C3-N4-C5 87°; C3-N4-C5-O6 8°; N4-C5-C7-C8 -24°; C10-C11-C12-C13 -35°,0.000
2,C2-C3-N4-C5 175°; C3-N4-C5-O6 -6°; N4-C5-C7-C8 -157°; C10-C11-C12-C13 -141°,0.011
3,C2-C3-N4-C5 87°; C3-N4-C5-O6 8°; N4-C5-C7-C8 157°; C10-C11-C12-C13 -148°,0.012
4,C2-C3-N4-C5 86°; C3-N4-C5-O6 7°; N4-C5-C7-C8 159°; C10-C11-C12-C13 125°,0.046
5,C2-C3-N4-C5 176°; C3-N4-C5-O6 -5°; N4-C5-C7-C8 -159°; C10-C11-C12-C13 -55°,0.047

### N#CCNC(=O)c1cccc(S)c1

conformer,shape,energy above the lowest (eV)
1,C2-C3-N4-C5 86°; C3-N4-C5-O6 8°; N4-C5-C7-C8 -21°; C10-C11-S12-H20 -179°,0.000
2,C2-C3-N4-C5 173°; C3-N4-C5-O6 -5°; N4-C5-C7-C8 20°; C10-C11-S12-H20 177°,0.003
3,C2-C3-N4-C5 -90°; C3-N4-C5-O6 -7°; N4-C5-C7-C8 -157°; C10-C11-S12-H20 -3°,0.014
4,C2-C3-N4-C5 174°; C3-N4-C5-O6 -5°; N4-C5-C7-C8 21°; C10-C11-S12-H20 -1°,0.014
5,C2-C3-N4-C5 -170°; C3-N4-C5-O6 5°; N4-C5-C7-C8 158°; C10-C11-S12-H20 5°,0.020

### N#Cc1cccc(C(=O)NCC=O)c1

conformer,shape,energy above the lowest (eV)
1,C6-C7-C8-O9 -18°; C7-C8-N10-C11 -176°; C8-N10-C11-C12 167°; N10-C11-C12-O13 -1°,0.000
2,C6-C7-C8-O9 162°; C7-C8-N10-C11 -176°; C8-N10-C11-C12 170°; N10-C11-C12-O13 -2°,0.004
3,C6-C7-C8-O9 -180°; C7-C8-N10-C11 178°; C8-N10-C11-C12 -177°; N10-C11-C12-O13 1°,0.009

### N#Cc1cccc(C(=O)NCCN)c1

conformer,shape,energy above the lowest (eV)
1,C6-C7-C8-O9 19°; C7-C8-N10-C11 177°; C8-N10-C11-C12 164°; N10-C11-C12-N13 54°; C11-C12-N13-H23 -169°,0.000
2,C6-C7-C8-O9 19°; C7-C8-N10-C11 179°; C8-N10-C11-C12 -141°; N10-C11-C12-N13 -54°; C11-C12-N13-H23 -74°,0.011
3,C6-C7-C8-O9 -160°; C7-C8-N10-C11 177°; C8-N10-C11-C12 -137°; N10-C11-C12-N13 -55°; C11-C12-N13-H23 -74°,0.026
4,C6-C7-C8-O9 -178°; C7-C8-N10-C11 -178°; C8-N10-C11-C12 -155°; N10-C11-C12-N13 -54°; C11-C12-N13-H23 -73°,0.027
5,C6-C7-C8-O9 168°; C7-C8-N10-C11 179°; C8-N10-C11-C12 152°; N10-C11-C12-N13 54°; C11-C12-N13-H23 73°,0.027

### N#Cc1cccc(C(=O)NCO)c1

conformer,shape,energy above the lowest (eV)
1,C6-C7-C8-O9 -21°; C7-C8-N10-C11 -175°; C8-N10-C11-O12 64°; N10-C11-O12-H20 -69°,0.000
2,C6-C7-C8-O9 159°; C7-C8-N10-C11 -176°; C8-N10-C11-O12 65°; N10-C11-O12-H20 -69°,0.014
3,C6-C7-C8-O9 17°; C7-C8-N10-C11 -176°; C8-N10-C11-O12 65°; N10-C11-O12-H20 -69°,0.031
4,C6-C7-C8-O9 160°; C7-C8-N10-C11 177°; C8-N10-C11-O12 -66°; N10-C11-O12-H20 70°,0.044

### N#Cc1cccc(C(=O)NC[N+](=O)[O-])c1

conformer,shape,energy above the lowest (eV)
1,C6-C7-C8-O9 20°; C7-C8-N10-C11 172°; C8-N10-C11-N12 -75°; N10-C11-N12-O13 -12°,0.000
2,C6-C7-C8-O9 -159°; C7-C8-N10-C11 172°; C8-N10-C11-N12 -76°; N10-C11-N12-O13 -10°,0.021
3,C6-C7-C8-O9 28°; C7-C8-N10-C11 -167°; C8-N10-C11-N12 84°; N10-C11-N12-O13 -176°,0.027
4,C6-C7-C8-O9 148°; C7-C8-N10-C11 166°; C8-N10-C11-N12 -88°; N10-C11-N12-O13 -5°,0.034
5,C6-C7-C8-O9 -20°; C7-C8-N10-C11 -177°; C8-N10-C11-N12 179°; N10-C11-N12-O13 168°,0.128